**Calculated enthalpies of isomers (isolated molecules, 298.15 K)**

C5H6N2O (±1.5 kJ/mol):

isomer                    enthalpy above the lowest of these (kJ/mol)
Nn1ccc(=O)cc1             180
C[C@@H]1C(=O)N[C@@H]1C#N  115
Nc1cc(O)ccn1              28
Nc1ccc(O)cn1              48
C=Cc1c[nH]c(O)n1          90
Nc1cccc(O)n1              0

C9H16BrNO (±2 kJ/mol):

isomer                                   enthalpy above the lowest of these (kJ/mol)
C=C[C@@H]1CNC[C@@H](Br)[C@H]1CCO         183
NC[C@@H]1C[C@@H](Br)C[C@@H]2OCC[C@@H]12  120
CC(=O)[C@@]1(Br)CCC[C@@H](N)[C@@H]1C     70
CC(C)(C)N1CC[C@@H](Br)CC1=O              54
CC(C)(C)[C@@H]1CCN(Br)C(=O)C1            135
CO[C@@]12CCC[C@]1(Br)CCNC2               148
C[C@@H](C(N)=O)C1(Br)CCCCC1              0

C18H25NO3S (±1.4 kJ/mol):

isomer                                             enthalpy above the lowest of these (kJ/mol)
CC(C)[C@@]1(C)CCC[C@](NCc2cccc(C=O)c2)(C(=O)O)S1   1
CC(C)[C@@]1(C)CCC[C@@](NCc2cccc(C=O)c2)(C(=O)O)S1  0

C10H11F3O (±3 kJ/mol):

isomer                                      enthalpy above the lowest of these (kJ/mol)
C=CC[C@H]1C=C[C@H](OC(F)(F)F)C=C1           156
CC(C)c1ccccc1OC(F)(F)F                      0
C#C[C@@H](C=C)C[C@H](C=C)OC(F)(F)F          297
CCOCc1ccc(C(F)(F)F)cc1                      45
C#C[C@@H]1C[C@@H]2CO[C@@H]2C[C@H]1C(F)(F)F  261
CCCOc1cccc(C(F)(F)F)c1                      30

C3H9FSSi (±1.2 kJ/mol):

isomer              enthalpy above the lowest of these (kJ/mol)
CSC[C@@H](F)[SiH3]  111
CS[SiH2]CCF         0

C5H4F3N (±0.8 kJ/mol):

isomer             enthalpy above the lowest of these (kJ/mol)
C#C/C=N\CC(F)(F)F  0
C#C/C=N/CC(F)(F)F  3

C11H9F3O (±1 kJ/mol):

isomer                       enthalpy above the lowest of these (kJ/mol)
O=C(/C=C\c1ccc(F)cc1)CC(F)F  17
O=C(/C=C/c1ccc(F)cc1)CC(F)F  0

C12H13NO2Si (±1.1 kJ/mol):

isomer                                             enthalpy above the lowest of these (kJ/mol)
O=[N+]([O-])c1ccc([C@H]2C=C[C@@H]([SiH3])C=C2)cc1  0
O=[N+]([O-])c1ccc([C@H]2C=C[C@H]([SiH3])C=C2)cc1   1